## Computed deprotonation enthalpies (isolated molecules, 298.15 K, machine-learned potential, ±1.8 kJ/mol)

### NC(=O)C=CCF

ion formed	atom	deprotonation enthalpy (kJ/mol)
[NH-]C(=O)C=CCF	N	1478.9

### NC(=O)C=C[N+](=O)[O-]

ion formed	atom	deprotonation enthalpy (kJ/mol)
[NH-]C(=O)C=C[N+](=O)[O-]	N	1428.7

### NC=CC(=O)O

ion formed	atom	deprotonation enthalpy (kJ/mol)
NC=CC(=O)[O-]	O	1455.5
[NH-]C=CC(=O)O	N	1460.7

### NC=CC(F)(F)F

ion formed	atom	deprotonation enthalpy (kJ/mol)
[NH-]C=CC(F)(F)F	N	1488.8

### NC=CC(F)F

ion formed	atom	deprotonation enthalpy (kJ/mol)
[NH-]C=CC(F)F	N	1501.9

### NC=CCC(=O)O

ion formed	atom	deprotonation enthalpy (kJ/mol)
NC=CCC(=O)[O-]	O	1426.3
[NH-]C=CCC(=O)O	N	1502.7
NC=C[CH-]C(=O)O	C	1514.0

### NC=CCF

ion formed	atom	deprotonation enthalpy (kJ/mol)
[NH-]C=CCF	N	1517.3